## Calculated reaction energies (gas phase, 298.15 K, ±3 kJ/mol)

reaction: reaction enthalpy (kJ/mol) | ΔG (kJ/mol) | log10 K
- C[Si](C)(C)C1COCCC1N + ClCl (chlorine) ⇌ C[Si](C)(C)C1COCC(Cl)C1N + Cl (hydrogen chloride): -137 | -134 | 23.6
- C[Si](C)(C)C1COCCC1N + ClCl (chlorine) ⇌ C[Si](C)(C)C1COC(Cl)CC1N + Cl (hydrogen chloride): -145 | -142 | 24.8
- C[Si](C)(C)C1CSCO1 + OO (hydrogen peroxide) ⇌ C[Si](C)(C)C1CS(=O)CO1 + O (water): -215 | -210 | 36.7
- C[Si](C)(C)C1CSCO1 + ClCl (chlorine) ⇌ C[Si](C)(C)C1(Cl)CSCO1 + Cl (hydrogen chloride): -147 | -143 | 25.0
- C[Si](C)(C)C1CSCO1 + ClCl (chlorine) ⇌ C[Si](C)(CCl)C1CSCO1 + Cl (hydrogen chloride): -106 | -104 | 18.2